Proton affinities, calculated (isolated molecules, 298.15 K, ±0.02 eV)

CC(=O)Nc1ccc2cccc(OC(C)=O)c2c1:

| ion formed | atom | proton affinity (eV) |
| --- | --- | --- |
| CC(=O)Oc1cccc2ccc(NC(C)=[OH+])cc12 | O | 9.556 |
| CC(=O)Nc1ccc2cccc(OC(C)=[OH+])c2c1 | O | 9.042 |

COCc1ccc[nH]1:

| ion formed | atom | proton affinity (eV) |
| --- | --- | --- |
| C[OH+]Cc1ccc[nH]1 | O | 8.632 |

C=COC(=O)Cc1cccs1:

| ion formed | atom | proton affinity (eV) |
| --- | --- | --- |
| C=COC(=[OH+])Cc1cccs1 | O | 8.726 |

CC#CCC(O)(C#N)OC:

| ion formed | atom | proton affinity (eV) |
| --- | --- | --- |
| CC#CCC(O)(C#[NH+])OC | N | 8.274 |
| CC#CCC(O)(C#N)[OH+]C | O | 8.067 |

ON=CC1CCCCN1:

| ion formed | atom | proton affinity (eV) |
| --- | --- | --- |
| ON=CC1CCCC[NH2+]1 | N | 9.942 |
| O[NH+]=CC1CCCCN1 | N | 9.478 |

C=CCC=NO:

| ion formed | atom | proton affinity (eV) |
| --- | --- | --- |
| C=CCC=[NH+]O | N | 8.909 |
| C=CCC=N[OH2+] | O | 7.832 |

O=[N+]([O-])CNc1cccc(CO)c1:

| ion formed | atom | proton affinity (eV) |
| --- | --- | --- |
| O=[N+]([O-])C[NH2+]c1cccc(CO)c1 | N | 8.876 |
| O=[N+]([O-])CNc1cccc(C[OH2+])c1 | O | 8.536 |

CS(=O)(=O)c1ccccc1C=O:

| ion formed | atom | proton affinity (eV) |
| --- | --- | --- |
| CS(=O)(=O)c1ccccc1C=[OH+] | O | 8.909 |

C[Si](C)(C)C1CCC(=O)N1:

| ion formed | atom | proton affinity (eV) |
| --- | --- | --- |
| C[Si](C)(C)C1CCC(=[OH+])N1 | O | 9.488 |

N#CCCN=[N+]=[N-]:

| ion formed | atom | proton affinity (eV) |
| --- | --- | --- |
| [N-]=[N+]=NCCC#[NH+] | N | 8.158 |